**Reaction enthalpies from bond strengths, calculated (gas phase, 298.15 K, bond dissociation enthalpies in kcal/mol, from a machine-learned potential, ±0.5 kcal/mol)**

CS(=O)(=O)C(C=O)CB(O)O + hydrogen bromide, Br -> CS(=O)(=O)C(Br)CB(O)O + formaldehyde, C=O; broken C-C in CS(=O)(=O)C(C=O)CB(O)O 77.1, Br-H in hydrogen bromide, Br 87.2; formed C-Br in CS(=O)(=O)C(Br)CB(O)O 62.7, C-H in formaldehyde, C=O 88.1; ΔH 164.3 - 150.8 = 13.5 kcal/mol

OCCc1cccc(O)c1 + hydrogen chloride, Cl -> OCCc1cc(O)cc(Cl)c1 + hydrogen, [H][H]; broken C-H in OCCc1cccc(O)c1 112.6, Cl-H in hydrogen chloride, Cl 103.0; formed C-Cl in OCCc1cc(O)cc(Cl)c1 96.7, H-H in hydrogen, [H][H] 104.1; ΔH 215.6 - 200.8 = 14.8 kcal/mol